# Enthalpies of isomers, computed (isolated molecules, 298.15 K, ±1.7 kJ/mol)

## C5H7F3O2

isomer	ΔH relative to the lowest isomer listed (kJ/mol)
COO/C=C/CC(F)(F)F	334
O[C@H](C[C@@H]1CO1)C(F)(F)F	123
CO/C=C/COC(F)(F)F	111
CO[C@H](O)/C=C/C(F)(F)F	98
CO/C=C(\O)CC(F)(F)F	95
OC/C=C\[C@H](O)C(F)(F)F	90
O=C(CCF)[C@H](O)C(F)F	70
C/C=C(\O)COC(F)(F)F	57
C/C=C/[C@H](O)OC(F)(F)F	51
OC/C=C(\O)CC(F)(F)F	50
CCC(=O)[C@H](O)C(F)(F)F	12
CC(=O)[C@H](O)CC(F)(F)F	0

## C17H24BrN5O

isomer	ΔH relative to the lowest isomer listed (kJ/mol)
C#C[C@H]1N[C@@H](Br)[C@H]2CCC[C@H](OCC)[C@@H]2[C@H](/C=C/c2cnn[nH]2)N1	25
C#C[C@H]1N[C@@H](Br)[C@@H]2CCC[C@@H](OCC)[C@H]2[C@H](/C=C\c2cnn[nH]2)N1	13
C#C[C@H]1N[C@H](Br)[C@@H]2CCC[C@@H](OCC)[C@H]2[C@@H](/C=C\c2cnn[nH]2)N1	6
C#C[C@H]1N[C@H](/C=C/c2cnn[nH]2)[C@@H]2[C@@H](CCC[C@H]2OCC)[C@H](Br)N1	0